Effects of one substituent (computed, gas phase, 298.15 K, ±0.6 kcal/mol)

Bond dissociation enthalpy:

substituent: molecule, product, bond dissociation enthalpy (kcal/mol)
bromo: Nc1ccc(C(Br)CBr)cc1, Nc1ccc([CH]CBr)cc1 + [Br], 56.3
dihydroxyboryl: Nc1ccc(C(Br)CB(O)O)cc1, Nc1ccc([CH]CB(O)O)cc1 + [Br], 57.9
difluoromethyl: Nc1ccc(C(Br)CC(F)F)cc1, Nc1ccc([CH]CC(F)F)cc1 + [Br], 58.5
H: CC(Br)c1ccc(N)cc1, C[CH]c1ccc(N)cc1 + [Br], 58.7
isopropyl: CC(C)CC(Br)c1ccc(N)cc1, CC(C)C[CH]c1ccc(N)cc1 + [Br], 59.3
methoxy: COCC(Br)c1ccc(N)cc1, COC[CH]c1ccc(N)cc1 + [Br], 59.4
carboxymethyl: Nc1ccc(C(Br)CCC(=O)O)cc1, Nc1ccc([CH]CCC(=O)O)cc1 + [Br], 60.7
hydroxy: Nc1ccc(C(Br)CO)cc1, Nc1ccc([CH]CO)cc1 + [Br], 61.3

2-oxopropyl: CC(=O)CCOC(=N)C[SiH3], CC(=O)CCOC(=N)[CH][SiH3] + [H], 93.4
chloro: N=C(C[SiH3])OCCl, N=C([CH][SiH3])OCCl + [H], 93.5
hydroxy: N=C(C[SiH3])OCO, N=C([CH][SiH3])OCO + [H], 93.7
cyanomethyl: N#CCCOC(=N)C[SiH3], N#CCCOC(=N)[CH][SiH3] + [H], 94.0
H: COC(=N)C[SiH3], COC(=N)[CH][SiH3] + [H], 94.4
dihydroxyboryl: N=C(C[SiH3])OCB(O)O, N=C([CH][SiH3])OCB(O)O + [H], 94.7

Hydrogenation of the C=C bond with [H][H]:

substituent: molecule, product, reaction enthalpy (kcal/mol)
bromo: OCCC1C=C(Br)C1, OCCC1CC(Br)C1, -33.0
trifluoromethoxy: OCCC1C=C(OC(F)(F)F)C1, OCCC1CC(OC(F)(F)F)C1, -33.0
H: OCCC1C=CC1, OCCC1CCC1, -32.7
phenoxy: OCCC1C=C(Oc2ccccc2)C1, OCCC1CC(Oc2ccccc2)C1, -31.5
acetamido: CC(=O)NC1=CC(CCO)C1, CC(=O)NC1CC(CCO)C1, -28.9
propynyl: CC#CC1=CC(CCO)C1, CC#CC1CC(CCO)C1, -28.8
4-(trifluoromethyl)phenyl: OCCC1C=C(c2ccc(C(F)(F)F)cc2)C1, OCCC1CC(c2ccc(C(F)(F)F)cc2)C1, -28.0
2-thienyl: OCCC1C=C(c2cccs2)C1, OCCC1CC(c2cccs2)C1, -27.4